## Calculated geometry (gas phase, Å, at the energy minimum)

29
C11H15NO2
H 1.62 -3.32 0.48
N 1.80 -1.47 -0.47
H -2.72 2.45 2.33
C -1.50 1.93 -1.28
H -2.14 -1.61 0.42
C -2.31 3.39 0.45
O -0.30 -1.87 2.12
H -0.94 -2.32 -0.68
C -1.17 -1.46 -0.05
H 3.19 -1.22 -2.00
H 2.75 -3.28 -0.87
H 3.63 -0.38 -0.50
H -2.06 0.21 1.60
O -1.17 -0.35 -0.93
C -2.00 1.03 0.90
C -1.57 0.85 -0.41
H -1.81 4.02 -1.54
C -1.87 3.19 -0.85
C -2.38 2.31 1.32
H 1.86 -0.71 1.52
C 2.38 -2.72 -0.02
H -2.60 4.38 0.79
C -0.10 -1.38 1.03
C 2.79 -0.66 -1.16
C 1.21 -0.74 0.64
H 2.33 0.25 -1.53
H 3.21 -2.56 0.69
H -1.15 1.76 -2.29
H 1.01 0.28 0.32

Structure: CN(C)CC(=O)COc1ccccc1

17
C5H7F2NO2
C 2.65 0.26 0.77
H 1.26 1.37 -0.49
H -2.92 -0.00 -1.83
F 3.33 1.34 1.26
H -3.74 -1.14 -0.72
O -1.83 -0.72 -0.21
C 0.19 0.73 1.34
F 3.36 -0.20 -0.29
H -2.53 -1.73 -1.89
C -0.61 -0.43 -0.68
N 0.29 -0.36 0.38
O -0.33 -0.30 -1.84
H 0.38 0.46 2.37
C -2.82 -0.91 -1.24
H 2.63 -0.51 1.54
C 1.29 0.69 0.34
H -0.59 1.46 1.18

Structure: COC(=O)N1C[C@H]1C(F)F

21
C9H10N2
C -1.48 -0.72 0.17
N -1.75 0.58 0.23
H 0.34 -1.91 -0.35
H 2.67 4.01 -0.10
H 2.17 3.32 -1.74
C 2.20 1.96 -0.14
C -1.63 -3.89 1.73
H 2.38 1.82 0.92
N -0.60 1.17 -0.16
H -0.53 2.17 -0.15
H -1.26 -4.75 2.22
H -3.06 -2.03 -0.43
C -2.56 -1.72 0.49
C 0.39 0.29 -0.44
C 1.74 0.74 -0.89
C -2.05 -2.90 1.17
H 2.44 -0.08 -0.75
C -0.15 -0.96 -0.24
H -3.31 -1.22 1.11
C 2.35 3.16 -0.69
H 1.72 0.97 -1.96

Structure: C#CCc1cc(CC=C)[nH]n1

30
C13H15NO
H 2.05 2.31 -1.18
C -0.53 -0.50 -0.07
H 0.23 0.06 2.58
H -3.95 0.59 1.34
C 2.03 1.46 -1.85
C 0.87 1.22 0.87
C -1.80 -1.94 2.35
H 2.10 -1.37 -4.37
H -0.54 1.64 2.51
O -0.98 -1.34 -0.81
H 1.48 -0.78 0.41
N 2.59 0.60 -4.03
C 1.49 0.24 -1.45
C -1.30 0.20 1.05
C 2.56 1.59 -3.13
H -4.32 -0.95 2.29
H 0.52 2.11 0.34
C 2.07 -0.57 -3.64
H -1.83 1.02 0.55
C -3.59 -0.32 1.80
H -1.03 -1.75 3.10
C -2.31 -0.67 1.74
C 0.91 0.03 -0.08
H 2.98 2.53 -3.45
H -1.36 -2.59 1.59
C 1.52 -0.80 -2.38
C -0.19 0.81 1.91
H 1.12 -1.77 -2.14
H -2.61 -2.49 2.83
H 1.83 1.45 1.31

Structure: C=C(C)[C@H]1CC[C@H](c2ccncc2)C1=O

19
C6H8N2OS2
H 4.46 0.73 1.22
C -1.59 -0.24 -1.36
C 2.63 -0.07 0.52
H 3.04 1.43 2.04
O 3.05 -0.88 -0.28
S 0.73 -1.25 -1.66
H 0.98 1.02 1.15
C -3.83 0.25 0.09
S -3.26 0.22 -1.62
H -3.24 0.95 0.67
H 3.57 -0.22 2.41
C 0.38 -0.11 -0.42
N 1.32 0.34 0.49
H -4.87 0.57 0.07
C 3.47 0.52 1.62
H -1.31 -1.72 -2.96
C -0.92 -1.13 -2.15
H -3.77 -0.74 0.53
N -0.84 0.34 -0.37

Structure: CSc1csc(NC(C)=O)n1

28
C13H10F3NO
C 1.36 1.81 0.99
C -1.96 -2.77 0.87
C -2.19 -1.38 1.35
C 2.16 2.74 0.31
N -1.47 -0.42 0.52
H 2.95 3.25 0.83
C 2.78 3.95 -1.79
C 0.10 1.42 -1.03
C -2.72 -3.67 0.21
H 0.71 2.54 -2.75
C 1.91 2.99 -1.03
H -0.71 0.90 -1.53
C -1.90 -4.83 0.01
F 3.62 3.31 -2.61
H -3.74 -3.52 -0.10
C 0.33 1.15 0.32
F 3.52 4.72 -0.99
H -0.22 0.02 2.11
C 0.89 2.33 -1.70
H 0.22 -5.07 0.66
O -0.71 -3.28 1.09
C -0.70 -4.53 0.56
H -1.89 -1.30 2.40
C -0.49 0.18 1.06
H -2.17 -5.75 -0.48
F 2.05 4.77 -2.56
H 1.54 1.61 2.03
H -3.25 -1.17 1.27

Structure: FC(F)(F)c1ccc(/C=N/Cc2ccco2)cc1